Calculated isomers (isolated molecules, 298.15 K):

C7H11NO3 (±2 kJ/mol):

isomer: relative enthalpy (kJ/mol)
CC(=O)C[C@H]1CC[C@H]1[N+](=O)[O-]: 361.8
COC[C@](O)(C#N)C[C@H]1CO1: 261.3
C#CCOC(=O)OCN(C)C: 256.0
C=C(C)N(CC(C)=O)C(=O)O: 40.5
COC(=O)[C@H]1CC(=O)N(C)C1: 0.0

C12H16N6O2 (±4 kJ/mol):

NC(=O)c1ncncc1/N=N/[C@H]1CC[C@H]2NCO[C@H]2C1: 115.9
Nc1cc(CNCCCc2nnn[nH]2)ccc1C(=O)O: 19.9
Cc1n[nH]c(N(C)[C@H](CO)C(=O)Nc2ccncc2)n1: 0.0

C8H10S2 (±0.8 kJ/mol):

CS/C=C(/C)c1cccs1: 3.8
CS/C=C(\C)c1cccs1: 0.0

C11H12O2 (±1 kJ/mol):

CC(=O)OC/C=C\c1ccccc1: 7.1
CC(=O)OC/C=C/c1ccccc1: 0.0

C6H10N2O4 (±0.9 kJ/mol):

CC(=O)O/C=C/N(C)C[N+](=O)[O-]: 5.5
CC(=O)O/C=C\N(C)C[N+](=O)[O-]: 0.0

C8H10BN3O2 (±3 kJ/mol):

OB(OC#Cn1cccn1)[C@H]1CCN1: 411.1
CN(C)c1cc(C#N)cnc1B(O)O: 0.0

C15H27NO2S (±1.2 kJ/mol):

COC(=O)[C@]1([C@H](C)C2CCCCC2)CCCNSC1: 0.4
COC(=O)[C@]1([C@@H](C)C2CCCCC2)CCCNSC1: 0.0

C7H7NO2 (±1.9 kJ/mol):

NC(=O)c1ccc(O)cc1: 22.4
Nc1ccc(C(=O)O)cc1: 0.0